## Geometry of CC#C[C@@H]1C[C@H](C(=O)O)O[C@H]1COB(O)O, C9H13BO6 (calculated, isolated molecules, Å, at the energy minimum)

Rotational constants (GHz): 0.962, 0.288, 0.247

29
CC#C[C@@H]1C[C@H](C(=O)O)O[C@H]1COB(O)O C9H13BO6
B -1.193 -0.263 2.563
O -0.363 2.297 -3.783
C 1.109 -0.607 0.517
O -0.596 -0.063 3.777
C -0.495 0.129 -2.740
H -0.065 1.614 -0.270
H 1.020 -1.393 -2.347
O -1.386 0.851 1.811
O -1.634 -1.476 2.090
H 3.055 -1.646 2.867
H -0.574 -1.370 -0.473
C 0.111 -0.520 -0.541
H -2.484 -0.132 0.342
H 2.479 -0.045 3.348
O 0.563 0.560 -4.832
C 0.687 -0.437 -1.956
H -0.523 -0.846 4.319
H -0.879 2.374 -2.964
C -1.879 0.763 0.488
C 2.870 -0.631 2.518
C -0.721 0.765 -0.488
C -0.046 1.003 -3.899
O -1.270 0.893 -1.807
H 1.528 0.256 -1.972
H -1.430 -2.224 2.650
H -1.121 -0.665 -3.149
H -2.499 1.640 0.308
C 1.916 -0.628 1.413
H 3.820 -0.201 2.209